## Computed conformers (isolated molecules, atoms numbered as in the SMILES, hydrogens last, ±0.4 kJ/mol)

### C#Cc1ccc(CC=C)o1

| conformer | shape | energy above the lowest (kJ/mol) |
| --- | --- | --- |
| 1 | C5-C6-C7-C8 -102°; C6-C7-C8-C9 4° | 0.00 |
| 2 | C5-C6-C7-C8 -113°; C6-C7-C8-C9 -120° | 0.23 |
| 3 | C5-C6-C7-C8 -113°; C6-C7-C8-C9 123° | 0.29 |

### C#Cc1ccc(COC)o1

| conformer | shape | energy above the lowest (kJ/mol) |
| --- | --- | --- |
| 1 | C5-C6-C7-O8 -112°; C6-C7-O8-C9 66° | 0.00 |
| 2 | C5-C6-C7-O8 -79°; C6-C7-O8-C9 -64° | 0.40 |
| 3 | C5-C6-C7-O8 0°; C6-C7-O8-C9 -180° | 2.36 |

### C#Cc1ccc(OC)o1

| conformer | shape | energy above the lowest (kJ/mol) |
| --- | --- | --- |
| 1 | C5-C6-O7-C8 0° | 0.00 |
| 2 | C5-C6-O7-C8 -179° | 3.79 |

### C=C(C)c1ccc(-c2ccc(N)cc2)o1

| conformer | shape | energy above the lowest (kJ/mol) |
| --- | --- | --- |
| 1 | C1-C2-C4-C5 -180°; C6-C7-C8-C9 178°; C10-C11-N12-H25 156° | 0.00 |
| 2 | C1-C2-C4-C5 0°; C6-C7-C8-C9 1°; C10-C11-N12-H25 157° | 6.57 |